Computed electron affinities of radicals (isolated molecules, 298.15 K, from a machine-learned potential, ±0.02 eV)

radical: anion; electron affinity (eV)
N#C[CH]CC(CN)C1CC1: N#C[CH-]CC(CN)C1CC1; 1.537
N#CCCC(C[NH])C1CC1: N#CCCC(C[NH-])C1CC1; 1.292
CC#CC(C)=N[O]: CC#CC(C)=N[O-]; 1.802